Calculated isomers of C11H20O (gas phase, 298.15 K, ±0.2 kcal/mol):

| isomer | enthalpy above the lowest of these (kcal/mol) |
| --- | --- |
| C1CC[C@@H]2CCCOC[C@@H]2CC1 | 0.0 |
| C1CC[C@@H]2CCCOC[C@H]2CC1 | 0.2 |